Distorted molecules: calculated positions (Å) and forces (kcal/mol/Å, ±0.2); atoms in the order of the SMILES, hydrogens last

NC[C@H]1CC[C@H](F)C1=O

Energy above the relaxed shape: 144.8 kcal/mol

atom x y z Fx Fy Fz
N1 -1.442 1.170 -1.277 -19.5 -4.5 29.4
C2 -1.470 -0.361 -1.067 -188.4 81.9 -104.7
C3 -0.440 -0.639 -0.255 93.6 -135.6 165.7
C4 0.989 -0.630 -0.534 40.8 81.5 -207.7
C5 1.805 -0.342 0.686 124.7 -170.2 -65.2
C6 1.005 0.551 1.285 -95.8 -36.9 208.2
F7 1.218 0.571 2.862 -5.2 -10.7 -57.5
C8 -0.388 0.079 1.077 -191.8 -1.9 72.1
O9 -1.530 0.178 1.819 155.9 1.2 -81.9
H10 -1.926 1.386 -2.164 1.7 5.2 28.3
H11 -1.865 1.658 -0.384 15.1 -30.0 -64.7
H12 -1.481 -0.818 -2.067 14.4 2.1 6.1
H13 -2.621 -0.630 -0.718 73.2 5.7 -1.9
H14 -0.525 -1.804 0.086 -9.3 47.9 -5.5
H15 1.062 0.526 -1.401 0.1 -56.2 59.8
H16 1.278 -1.241 -1.504 0.8 6.6 64.3
H17 2.834 -0.030 0.448 -12.9 -1.5 2.8
H18 1.957 -1.507 1.192 -16.6 80.8 -11.8
H19 1.043 1.515 1.265 19.2 134.4 -36.0

CC(O)(O)c1ccccc1

Energy above the relaxed shape: 123.3 kcal/mol

atom x y z Fx Fy Fz
C1 0.466 -1.445 1.759 80.7 78.1 -7.5
C2 0.565 0.169 1.405 -76.3 -124.1 -19.7
O3 -0.536 0.782 2.453 74.7 -186.8 26.6
O4 1.842 0.558 1.426 44.4 12.8 125.2
C5 0.060 0.189 -0.113 -146.3 -21.2 240.6
C6 0.812 0.423 -1.062 313.6 44.4 -48.9
C7 0.582 0.629 -2.302 -105.6 10.5 -140.5
C8 -0.830 0.557 -2.524 55.0 5.8 -205.8
C9 -1.729 0.282 -1.654 15.4 -39.6 156.2
C10 -1.284 -0.014 -0.326 -43.7 10.9 9.6
H11 1.260 -1.957 1.158 -17.4 10.3 10.2
H12 -0.470 -1.774 1.510 -51.7 -23.2 -2.0
H13 0.755 -1.436 2.797 -8.2 -16.2 12.5
H14 -0.502 1.510 2.020 -15.6 193.3 -84.8
H15 2.186 0.338 2.471 -28.3 21.9 -100.0
H16 1.993 0.495 -0.899 -55.4 -3.9 11.8
H17 1.245 0.763 -3.170 -3.1 -1.3 23.1
H18 -1.271 0.407 -3.655 33.6 25.5 57.0
H19 -2.667 0.026 -1.826 -93.6 -13.1 -30.8
H20 -2.000 -0.334 0.511 27.9 15.9 -32.6

CP(C)C[C@](N)(O)CC#N

Energy above the relaxed shape: 10.2 kcal/mol

atom x y z Fx Fy Fz
C1 -2.960 0.043 0.562 46.4 24.5 20.2
P2 -1.417 -0.978 0.448 15.1 19.8 -4.3
C3 -1.520 -1.491 -1.317 -11.1 49.8 6.8
C4 -0.185 0.475 0.327 0.2 -15.8 -34.2
C5 1.270 0.067 0.561 -24.3 -43.5 6.6
N6 1.607 -0.960 -0.414 31.5 3.6 -37.9
O7 1.407 -0.536 1.821 4.6 2.9 12.1
C8 2.219 1.200 0.622 -36.0 66.3 9.7
C9 2.277 1.897 -0.652 7.8 27.4 -51.9
N10 2.308 2.426 -1.703 -2.2 -23.3 45.8
H11 -2.950 0.535 1.559 -2.3 -4.6 -15.6
H12 -3.770 -0.602 0.522 -38.1 -25.8 -3.2
H13 -3.005 0.787 -0.228 -1.9 2.0 -0.9
H14 -1.677 -0.581 -1.954 5.2 -19.3 9.1
H15 -2.376 -2.110 -1.397 -17.6 -17.1 -5.9
H16 -0.639 -2.006 -1.585 20.5 -13.0 -8.8
H17 -0.458 1.190 1.054 -8.0 18.4 23.3
H18 -0.264 0.989 -0.657 -2.3 -9.1 9.2
H19 2.575 -1.321 -0.232 -28.1 11.8 -2.5
H20 1.643 -0.543 -1.384 -2.8 -14.0 31.3
H21 0.757 -1.240 1.867 -3.9 -4.4 0.2
H22 3.162 0.907 0.936 42.6 -19.0 8.5
H23 1.878 1.947 1.399 4.7 -17.5 -17.7

COc1ccc(C2CC2)cc1

Energy above the relaxed shape: 221.3 kcal/mol

atom x y z Fx Fy Fz
C1 -2.001 0.112 -3.738 -34.4 92.1 118.8
O2 -0.892 -0.372 -3.132 112.3 -107.7 28.7
C3 -0.425 -0.130 -1.749 -36.0 -45.6 -160.3
C4 -1.262 0.670 -1.211 -72.3 50.9 188.8
C5 -0.971 0.745 0.198 26.1 9.6 39.7
C6 0.217 0.108 0.764 -17.1 79.7 98.0
C7 0.587 0.541 2.409 256.5 -192.7 -173.3
C8 1.223 -0.721 3.130 6.1 13.5 -9.3
C9 2.042 0.517 2.762 -311.1 35.6 364.8
C10 1.124 -0.636 0.064 -275.6 132.1 -127.3
C11 0.617 -0.783 -1.204 107.2 -58.6 -130.3
H12 -1.687 1.222 -3.508 -55.2 -18.7 -33.2
H13 -3.034 -0.180 -3.174 49.7 15.9 -32.1
H14 -2.011 -0.141 -4.734 1.2 -13.9 -47.7
H15 -2.326 0.686 -1.316 -5.3 20.4 -30.6
H16 -1.661 1.314 0.922 26.9 -22.2 -28.1
H17 -0.239 0.755 2.595 -279.3 117.0 110.1
H18 1.061 -0.976 4.227 3.4 12.2 -41.5
H19 1.499 -1.517 2.445 -14.1 -8.6 11.1
H20 2.003 1.053 3.731 45.9 9.8 -25.7
H21 2.559 0.466 2.096 258.5 -7.0 -294.5
H22 1.848 -1.043 0.362 240.7 -131.6 100.3
H23 1.239 -1.277 -2.193 -33.9 17.7 73.5

C=C[C@H](OC(=O)CN)c1ccccc1

Energy above the relaxed shape: 8.9 kcal/mol

atom x y z Fx Fy Fz
C1 -2.116 1.453 -2.107 0.0 1.1 0.5
C2 -1.178 1.842 -1.246 -0.4 -0.7 -0.6
C3 -0.069 0.987 -0.719 1.7 0.4 -0.2
O4 -0.195 -0.325 -1.306 -0.1 0.4 0.5
C5 0.933 -1.053 -1.357 -0.4 -0.8 -0.5
O6 2.017 -0.657 -1.015 0.5 0.4 0.2
C7 0.648 -2.439 -1.902 -0.1 0.3 -0.2
N8 1.803 -3.297 -2.030 -0.1 -0.4 0.7
C9 -0.095 0.878 0.788 1.9 1.2 -9.8
C10 -1.277 0.532 1.443 20.6 9.7 -53.1
C11 -1.208 0.435 2.775 -132.8 -39.4 74.4
C12 -0.143 0.639 3.566 53.2 12.7 10.5
C13 1.035 0.988 2.917 10.1 1.8 3.9
C14 1.060 1.101 1.531 0.2 0.4 -0.9
H15 -2.881 2.143 -2.431 0.3 -0.2 0.0
H16 -2.136 0.449 -2.501 0.0 -0.6 -0.1
H17 -1.178 2.853 -0.857 -0.1 0.4 0.1
H18 0.894 1.401 -1.022 -0.1 0.0 -0.3
H19 -0.089 -2.900 -1.244 0.1 0.0 0.0
H20 0.159 -2.324 -2.870 -0.1 0.0 0.1
H21 2.469 -2.879 -2.665 0.4 0.3 -0.3
H22 2.279 -3.357 -1.139 -0.1 -0.2 -0.4
H23 -2.177 0.364 0.865 -0.4 -0.6 5.0
H24 -2.218 0.139 3.327 49.1 14.3 -26.7
H25 -0.162 0.548 4.643 -4.4 -1.0 -2.4
H26 1.936 1.163 3.488 1.3 0.5 -0.7
H27 1.980 1.345 1.018 -0.3 -0.1 0.3

C=CC[C@H]1C(=O)NC(=O)[C@H]1C(C)=O

Energy above the relaxed shape: 15.5 kcal/mol

atom x y z Fx Fy Fz
C1 2.113 1.368 1.601 -67.0 -231.7 -83.8
C2 2.140 0.836 0.300 8.2 49.2 56.4
C3 1.732 -0.529 -0.159 -0.4 2.8 9.8
C4 0.536 -0.449 -1.104 -1.1 0.9 0.3
C5 0.069 -1.807 -1.600 0.7 -1.5 -0.2
O6 0.743 -2.765 -1.874 -0.9 1.3 0.4
N7 -1.312 -1.733 -1.742 0.9 -1.0 -0.3
C8 -1.871 -0.567 -1.270 0.3 0.6 0.2
O9 -3.034 -0.262 -1.335 -0.4 0.1 0.0
C10 -0.750 0.223 -0.597 -0.1 -0.3 -0.3
C11 -1.013 0.060 0.902 -0.5 0.1 0.6
C12 -1.718 1.200 1.572 1.0 0.3 -0.1
O13 -0.718 -0.969 1.466 0.4 -0.1 -0.1
H14 1.732 0.585 2.350 15.6 38.4 -15.8
H15 2.378 2.245 1.850 43.4 141.9 38.1
H16 2.489 1.525 -0.463 0.0 -1.9 -5.3
H17 1.491 -1.157 0.695 -0.3 -0.8 -0.1
H18 2.545 -1.009 -0.705 0.5 0.9 0.5
H19 0.844 0.089 -2.005 0.2 0.2 -0.2
H20 -1.862 -2.485 -2.126 0.2 0.5 0.1
H21 -0.834 1.270 -0.876 0.1 0.2 0.1
H22 -2.642 1.408 1.032 -0.6 0.1 -0.2
H23 -1.930 0.954 2.607 -0.1 -0.1 0.1
H24 -1.093 2.092 1.515 -0.2 -0.3 0.0

C=CC[C@H](O)/C=C\C(=O)P(C)C

Energy above the relaxed shape: 29.4 kcal/mol

atom x y z Fx Fy Fz
C1 -0.268 -0.464 4.163 -34.2 15.2 24.7
C2 0.634 -0.622 3.217 -1.9 -44.7 -17.8
C3 1.496 0.458 2.659 1.2 -14.2 6.1
C4 1.302 0.646 1.198 -35.4 -111.9 -55.2
O5 2.281 1.423 0.689 31.5 35.5 54.2
C6 -0.123 0.997 0.875 0.6 42.1 -54.9
C7 -0.677 1.150 -0.375 66.2 -49.8 7.5
C8 -0.058 0.624 -1.669 45.0 30.0 51.5
O9 1.190 0.571 -1.715 -38.3 -7.2 -15.6
P10 -1.204 0.307 -3.048 27.8 -7.9 -24.4
C11 -2.198 -0.940 -2.266 -59.2 -39.5 26.8
C12 -0.031 -0.787 -4.003 -25.0 -22.6 -8.2
H13 -0.484 0.549 4.552 4.5 -16.6 -1.1
H14 -0.911 -1.284 4.543 15.0 14.1 -7.9
H15 0.709 -1.688 2.816 8.1 37.3 6.7
H16 2.517 0.134 2.807 9.9 8.7 3.4
H17 1.294 1.415 3.133 3.9 0.8 8.7
H18 1.343 -0.458 0.615 6.7 47.5 37.2
H19 2.209 1.477 -0.224 -9.7 -1.8 -61.1
H20 -0.688 1.456 1.641 -16.0 2.8 23.3
H21 -1.625 1.514 -0.482 -56.0 21.1 0.2
H22 -2.953 -0.513 -1.528 27.7 -7.1 -15.2
H23 -1.641 -1.792 -1.750 -15.6 25.8 -18.6
H24 -2.914 -1.350 -3.050 25.8 4.1 17.3
H25 0.378 -1.618 -3.415 -1.9 10.3 4.9
H26 -0.484 -1.284 -4.895 -0.5 16.5 14.5
H27 0.762 -0.170 -4.342 19.5 11.6 -7.1

COc1ccnc(CC(=O)O)n1

Energy above the relaxed shape: 74.2 kcal/mol

atom x y z Fx Fy Fz
C1 1.145 1.569 2.838 -115.8 -88.1 -141.2
O2 0.575 2.220 1.532 26.5 33.3 30.6
C3 0.156 1.504 0.526 -7.9 -52.5 39.9
C4 -0.357 2.099 -0.606 32.8 83.3 20.6
C5 -0.744 1.349 -1.635 -56.2 43.6 -79.7
N6 -0.821 0.093 -1.556 51.1 -169.9 50.1
C7 -0.227 -0.552 -0.394 -64.3 106.4 29.2
C8 -0.378 -1.940 -0.114 12.8 -86.0 -105.4
C9 0.090 -2.938 -1.465 -116.5 214.8 0.0
O10 0.509 -3.948 -1.263 83.9 -180.6 26.4
O11 -0.290 -2.451 -2.664 -11.3 36.6 0.1
N12 0.111 0.156 0.753 10.1 3.9 -80.0
H13 0.230 1.084 3.138 2.8 -9.5 21.0
H14 1.793 0.840 2.469 38.6 -15.9 4.8
H15 1.326 2.361 3.340 48.7 111.8 79.6
H16 -0.311 3.188 -0.703 -1.3 -10.1 4.9
H17 -1.230 1.695 -2.637 26.9 5.8 46.9
H18 -1.323 -2.424 0.081 -15.3 16.4 1.1
H19 0.315 -2.372 0.517 31.2 -0.7 44.3
H20 -0.694 -1.498 -2.583 23.2 -42.6 6.7